Bond lengths and angles of CC/C=C/CC(C)=O (calculated, gas phase, atoms numbered as in the SMILES, hydrogens last)

bond: length (Å)
- C1-C2: 1.527
- C2-C3: 1.496
- C3=C4: 1.333
- C4-C5: 1.502
- C5-C6: 1.520
- C6-C7: 1.506
- C6=O8: 1.211
- C1-H9: 1.089
- C1-H10: 1.089
- C1-H11: 1.090
- C2-H12: 1.091
- C2-H13: 1.093
- C3-H14: 1.088
- C4-H15: 1.086
- C5-H16: 1.091
- C5-H17: 1.089
- C7-H18: 1.090
- C7-H19: 1.091
- C7-H20: 1.085

angle: value (degrees)
- C1-C2-C3: 111.9
- C2-C3-C4: 124.8
- C3-C4-C5: 124.4
- C4-C5-C6: 109.6
- C5-C6-C7: 116.4
- C5-C6-O8: 121.3
- C7-C6-O8: 122.3